## Geometry, calculated (gas phase, Å, at the energy minimum)

18
C5H10FNO
H -1.67 0.06 1.11
O 1.15 2.55 0.99
H 1.92 2.66 -0.87
F -2.54 -1.82 0.17
H 1.09 0.49 -1.67
C -0.11 -0.00 0.01
H 1.98 0.28 -0.18
H -1.19 -3.31 0.19
C -1.24 -2.25 0.44
C 1.07 0.71 -0.60
H 0.35 2.19 1.39
C -0.25 -1.46 -0.37
C 1.06 2.21 -0.37
H 0.16 2.64 -0.82
H -1.08 -2.13 1.51
H 0.73 -1.93 -0.28
H -0.52 -1.52 -1.43
N -0.90 0.64 0.79

Structure: N=C(CCO)CCF